**Computed bond dissociation enthalpies of NC(Br)C(=O)O (gas phase, 298.15 K, machine-learned potential, ±0.4 kcal/mol)**

| bond | radicals formed | bond dissociation enthalpy (kcal/mol) |
| --- | --- | --- |
| C-Br | N[CH]C(=O)O + bromine atom, [Br] | 52.3 |
| C-N | amino radical, [NH2] + O=C(O)[CH]Br | 84.9 |
| C-H | N[C](Br)C(=O)O + hydrogen atom, [H] | 85.4 |
| C-C | N[CH]Br + O=[C]O | 87.2 |
| N-H | [NH]C(Br)C(=O)O + hydrogen atom, [H] | 104.8 |
| C-O | NC(Br)[C]=O + hydroxyl radical, [OH] | 110.2 |
| O-H | NC(Br)C([O])=O + hydrogen atom, [H] | 112.3 |